Isomers (calculated, isolated molecules, 298.15 K)

C11H25BN4O3S (±0.013 eV)

| isomer | ΔH relative to the lowest isomer listed (eV) |
| --- | --- |
| CN([C@H]1C[C@H](CNCNCN)SO1)C1(B(O)O)CCC1 | 0.084 |
| CN([C@H]1C[C@@H](CNCNCN)SO1)C1(B(O)O)CCC1 | 0.000 |

C12H20N4O2S2 (±0.04 eV)

| isomer | ΔH relative to the lowest isomer listed (eV) |
| --- | --- |
| CSC[C@H](C)n1nnc(C(=O)O[C@]2(C)CCCCS2)n1 | 0.000 |
| O=S(=O)(N[C@H]1CCC[C@H]2CCCC[C@@H]2C1)c1nnns1 | 0.754 |